Vibrations (computed, gas phase, harmonic)

**NN/C(=N\c1nnc2ncncc2n1)c1cccnc1[N+](=O)[O-], C11H8N10O2**

Harmonic vibrations (cm^-1): 22, 30, 56, 64, 86, 122, 126, 162, 172, 185, 207, 216, 249, 278, 306, 330, 346, 394, 420, 439, 467, 473, 483, 516, 546, 568, 582, 616, 634, 658, 703, 730, 734, 740, 771, 789, 794, 811, 822, 838, 852, 877, 913, 940, 972, 974, 982, 1006, 1007, 1057, 1079, 1100, 1116, 1144, 1171, 1214, 1259, 1263, 1306, 1311, 1322, 1333, 1367, 1400, 1423, 1425, 1442, 1457, 1464, 1490, 1514, 1557, 1579, 1605, 1610, 1633, 1648, 1660, 1706, 3176, 3193, 3204, 3210, 3222, 3434, 3483, 3577
Zero-point energy: 563.2 kJ/mol
Entropy at 298.15 K (vibrations below 60 cm^-1 counted as 60): 569.7 J/(mol K)
Rotational constants (GHz): 0.698, 0.126, 0.114

**O/N=C\[C@@]1(C(F)F)CCCOC1, C7H11F2NO2**

Harmonic vibrations (cm^-1): 61, 85, 136, 152, 184, 200, 252, 288, 298, 377, 400, 407, 456, 465, 508, 571, 593, 669, 725, 812, 866, 884, 897, 909, 930, 966, 1013, 1052, 1060, 1100, 1108, 1144, 1182, 1197, 1222, 1235, 1281, 1326, 1345, 1351, 1359, 1385, 1388, 1400, 1403, 1418, 1422, 1489, 1500, 1505, 1519, 1706, 2987, 3026, 3046, 3049, 3096, 3115, 3121, 3124, 3157, 3186, 3845
Zero-point energy: 490.2 kJ/mol
Entropy at 298.15 K (vibrations below 60 cm^-1 counted as 60): 432.4 J/(mol K)
Rotational constants (GHz): 1.162, 0.857, 0.665

**CN(N)C1C[C@@H](C(=O)O)[C@H](C(=O)O)C1, C8H14N2O4**

Harmonic vibrations (cm^-1): 15, 51, 59, 98, 126, 133, 193, 225, 247, 269, 286, 329, 367, 395, 400, 438, 479, 500, 598, 619, 665, 676, 735, 756, 770, 820, 855, 904, 921, 948, 962, 971, 992, 1003, 1038, 1070, 1088, 1104, 1135, 1156, 1171, 1176, 1226, 1252, 1276, 1289, 1300, 1306, 1330, 1337, 1342, 1358, 1365, 1395, 1438, 1457, 1482, 1487, 1500, 1505, 1508, 1671, 1814, 1826, 2983, 2986, 3062, 3075, 3096, 3104, 3123, 3133, 3151, 3162, 3248, 3406, 3555, 3763
Zero-point energy: 616.4 kJ/mol
Entropy at 298.15 K (vibrations below 60 cm^-1 counted as 60): 485.7 J/(mol K)
Rotational constants (GHz): 0.917, 0.560, 0.436